## Computed vibrations (isolated molecules, harmonic)

### CO[C@H]1C[C@@H](N(C)C)C(=O)O1, C7H13NO3

Vibrational wavenumbers, cm⁻¹: 39, 86, 107, 113, 175, 194, 228, 243, 258, 298, 329, 386, 428, 482, 511, 555, 616, 660, 734, 812, 879, 934, 1003, 1024, 1062, 1072, 1090, 1123, 1134, 1178, 1184, 1188, 1196, 1199, 1232, 1264, 1309, 1312, 1331, 1384, 1406, 1428, 1445, 1474, 1485, 1490, 1497, 1501, 1507, 1518, 1521, 1532, 1840, 2996, 3003, 3014, 3024, 3040, 3084, 3088, 3095, 3106, 3118, 3128, 3154, 3163
Zero-point energy: 128.7 kcal/mol
Entropy at 298.15 K (vibrations below 60 cm^-1 counted as 60): 439.2 J/(mol K)
Rotational constants (GHz): 2.379, 0.674, 0.605

### CC(=O)CN(C)C(=O)CCO, C7H13NO3

Vibrational wavenumbers, cm⁻¹: 32, 46, 76, 85, 120, 124, 144, 186, 234, 293, 304, 349, 398, 443, 457, 516, 577, 581, 618, 664, 774, 823, 855, 904, 958, 980, 1026, 1075, 1077, 1106, 1141, 1153, 1208, 1212, 1234, 1264, 1336, 1372, 1384, 1402, 1404, 1438, 1444, 1451, 1458, 1474, 1485, 1491, 1504, 1511, 1540, 1700, 1789, 3036, 3040, 3040, 3043, 3055, 3090, 3108, 3112, 3114, 3119, 3161, 3166, 3774
Zero-point energy: 127.3 kcal/mol
Entropy at 298.15 K (vibrations below 60 cm^-1 counted as 60): 468.5 J/(mol K)
Rotational constants (GHz): 1.990, 0.624, 0.552